Computed bond strengths of CC(C)(C)C1CC(=O)N(N)C1 (isolated molecules, 298.15 K, ±2 kJ/mol)

bond	radicals formed	bond dissociation enthalpy (kJ/mol)
C-H	[CH2]C(C)(C)C1CC(=O)N(N)C1 + hydrogen atom ([H])	424.7
C-H	CC(C)(C)[C]1CC(=O)N(N)C1 + hydrogen atom ([H])	402.5
C-H	CC(C)(C)C1[CH]C(=O)N(N)C1 + hydrogen atom ([H])	394.9
C-H	CC(C)(C)C1[CH]N(N)C(=O)C1 + hydrogen atom ([H])	387.0
C-C	methyl radical ([CH3]) + C[C](C)C1CC(=O)N(N)C1	363.2
C-C	tert-butyl radical (C[C](C)C) + NN1C[CH]CC1=O	353.1
N-H	CC(C)(C)C1CC(=O)N([NH])C1 + hydrogen atom ([H])	343.6
N-N	CC(C)(C)C1C[N]C(=O)C1 + amino radical ([NH2])	317.9